# Calculated reaction enthalpies from bond strengths (isolated molecules, 298.15 K, bond dissociation enthalpies in kJ/mol, from a machine-learned potential, ±2 kJ/mol)

COC(=O)CC(C(=O)O)C(C)(C)C + hydrogen chloride (Cl) -> O=C(O)Cl + COC(=O)CCC(C)(C)C
Broken: C-C in COC(=O)CC(C(=O)O)C(C)(C)C 382, Cl-H in hydrogen chloride (Cl) 431
Formed: C-Cl in O=C(O)Cl 352, C-H in COC(=O)CCC(C)(C)C 417
ΔH = 813 - 769 = 44 kJ/mol

C=CC=C(Cl)C(=O)C(C)C + ammonia (N) -> NCl + C=CC=CC(=O)C(C)C
Broken: Cl-C in C=CC=C(Cl)C(=O)C(C)C 395, N-H in ammonia (N) 449
Formed: Cl-N in NCl 256, C-H in C=CC=CC(=O)C(C)C 464
ΔH = 844 - 720 = 124 kJ/mol

COC(Br)CO + hydrogen chloride (Cl) -> chloromethane (CCl) + OCC(O)Br
Broken: C-O in COC(Br)CO 354, Cl-H in hydrogen chloride (Cl) 431
Formed: C-Cl in chloromethane (CCl) 350, O-H in OCC(O)Br 447
ΔH = 785 - 797 = -12 kJ/mol

CC(CCC(C)(C)C)c1ccccc1 + water (O) -> CC(C)(C)CO + isopropylbenzene (CC(C)c1ccccc1)
Broken: C-C in CC(CCC(C)(C)C)c1ccccc1 375, O-H in water (O) 496
Formed: C-O in CC(C)(C)CO 397, C-H in isopropylbenzene (CC(C)c1ccccc1) 425
ΔH = 871 - 822 = 49 kJ/mol

C#CCC(O)C(=O)CC(=C)C + bromine (BrBr) -> C#CCC(O)Br + C=C(C)CC(=O)Br
Broken: C-C in C#CCC(O)C(=O)CC(=C)C 339, Br-Br in bromine (BrBr) 192
Formed: C-Br in C#CCC(O)Br 289, C-Br in C=C(C)CC(=O)Br 290
ΔH = 531 - 579 = -48 kJ/mol